## Computed conformers (gas phase, atoms numbered as in the SMILES, hydrogens last, machine-learned potential, ±0.1 kcal/mol)

### COc1noc(/N=N/c2ccccc2)n1

conformer: shape | energy above the lowest (kcal/mol)
- 1: C1-O2-C3-N4 0°; O5-C6-N7-N8 -3°; N7-N8-C9-C10 -2° | 0.00
- 2: C1-O2-C3-N4 0°; O5-C6-N7-N8 -179°; N7-N8-C9-C10 -179° | 0.24
- 3: C1-O2-C3-N4 179°; O5-C6-N7-N8 -1°; N7-N8-C9-C10 178° | 1.38
- 4: C1-O2-C3-N4 -179°; O5-C6-N7-N8 -176°; N7-N8-C9-C10 3° | 1.39

### COc1noc(NN)c1/C(C#CSC)=C(\N)c1cccc(F)c1

- 1: C1-O2-C3-N4 1°; O5-C6-N7-N8 -149°; C6-N7-N8-H28 -85°; C6-C9-C10-C11 -124°; C10-C15-N16-H33 17° | 0.00
- 2: C1-O2-C3-N4 4°; O5-C6-N7-N8 148°; C6-N7-N8-H28 -36°; C6-C9-C10-C11 -44°; C10-C15-N16-H33 18° | 0.07
- 3: C1-O2-C3-N4 4°; O5-C6-N7-N8 149°; C6-N7-N8-H28 -36°; C6-C9-C10-C11 -44°; C10-C15-N16-H33 152° | 0.20
- 4: C1-O2-C3-N4 -2°; O5-C6-N7-N8 -13°; C6-N7-N8-H28 -32°; C6-C9-C10-C11 131°; C10-C15-N16-H33 -34° | 1.23
- 5: C1-O2-C3-N4 -2°; O5-C6-N7-N8 -14°; C6-N7-N8-H28 -33°; C6-C9-C10-C11 124°; C10-C15-N16-H33 -28° | 1.47

### COc1noc(OC(F)(F)F)n1

- 1: C1-O2-C3-N4 0°; O5-C6-O7-C8 179°; C6-O7-C8-F9 62° | 0.00
- 2: C1-O2-C3-N4 0°; O5-C6-O7-C8 0°; C6-O7-C8-F9 -61° | 1.64
- 3: C1-O2-C3-N4 179°; O5-C6-O7-C8 179°; C6-O7-C8-F9 -61° | 1.83
- 4: C1-O2-C3-N4 180°; O5-C6-O7-C8 0°; C6-O7-C8-F9 61° | 3.32